## Reaction thermochemistry, computed (gas phase, 298.15 K, ±2 kJ/mol)

| reaction | type | heat of reaction (kJ/mol) |
| --- | --- | --- |
| CNCSC + hydrogen peroxide, OO ⇌ CNCS(C)=O + water, O | oxidation of the sulfur atom with hydrogen peroxide | -219.6 |
| CNCSC + chlorine, ClCl ⇌ CNC(Cl)SC + hydrogen chloride, Cl | chlorination of a saturated carbon | -136.3 |
| CNCSC + chlorine, ClCl ⇌ CNCSCCl + hydrogen chloride, Cl | chlorination of a saturated carbon | -116.2 |
| O=C(C=CCF)CS + chlorine, ClCl ⇌ O=C(C=CC(F)Cl)CS + hydrogen chloride, Cl | chlorination of a saturated carbon | -120.8 |
| O=C(C=CCF)CS + water, O ⇌ O=C(CS)C(O)CCF | addition of water to the C=C bond | -46.7 |
| O=C(C=CCF)CS + hydrogen, [H][H] ⇌ OC(C=CCF)CS | hydrogenation of the C=O bond | -63.7 |
| O=C(C=CCF)CS + methane, C ⇌ C=CCF + CC(=O)CS | exchange of groups with methane | 22.6 |
| O=C(C=CCF)CS + 1,3-butadiene, C=CC=C ⇌ O=C(CS)C1CC=CCC1CF | Diels-Alder reaction with 1,3-butadiene | -163.4 |
| O=C(C=CCF)CS + water, O ⇌ O=C(CS)CC(O)CF | addition of water to the C=C bond | -47.7 |
| O=C(C=CCF)CS + hydrogen bromide, Br ⇌ O=C(CS)CC(Br)CF | addition of hydrogen bromide to the C=C bond | -66.0 |
| O=C(C=CCF)CS + hydrogen bromide, Br ⇌ O=C(CS)C(Br)CCF | addition of hydrogen bromide to the C=C bond | -61.8 |
| C#CCOC(=O)CCl + water, O ⇌ C#CCOC(=O)CO + hydrogen chloride, Cl | exchange of chlorine for hydroxyl | 4.7 |
| C#CCOC(=O)CCl + methane, C ⇌ C#CCOC=O + chloroethane, CCCl | exchange of groups with methane | 16.7 |
| C#CCOC(=O)CCl + hydrogen, [H][H] ⇌ C=CCOC(=O)CCl | hydrogenation of the C#C bond to C=C | -181.1 |
| C#CCOC(=O)CCl + methane, C ⇌ propyne, C#CC + COC(=O)CCl | exchange of groups with methane | -0.5 |
| C#CCOC(=O)CCl + water, O ⇌ hydroxymethylacetylene, C#CCO + O=C(O)CCl | hydrolysis of the C(=O)-O bond | 13.2 |
| C#CCOC(=O)CCl + chlorine, ClCl ⇌ C#CCOC(=O)C(Cl)Cl + hydrogen chloride, Cl | chlorination of a saturated carbon | -97.2 |
| C#CCOC(=O)CCl + chlorine, ClCl ⇌ C#CC(Cl)OC(=O)CCl + hydrogen chloride, Cl | chlorination of a saturated carbon | -106.9 |
| C=COCC1CO1 + water, O ⇌ OCCOCC1CO1 | addition of water to the C=C bond | -28.7 |
| C=COCC1CO1 + hydrogen bromide, Br ⇌ CC(Br)OCC1CO1 | addition of hydrogen bromide to the C=C bond | -81.8 |
| C=COCC1CO1 + hydrogen chloride, Cl ⇌ CC(Cl)OCC1CO1 | addition of hydrogen chloride to the C=C bond | -75.1 |
| C=COCC1CO1 + water, O ⇌ C=COCC(O)CO | opening of the epoxide with water | -101.2 |
| C=COCC1CO1 + methane, C ⇌ methyl vinyl ether, C=COC + methyloxirane, CC1CO1 | exchange of groups with methane | 13.6 |
| C=COCC1CO1 + water, O ⇌ CC(O)OCC1CO1 | addition of water to the C=C bond | -75.6 |
| C=COCC1CO1 + chlorine, ClCl ⇌ C=COCC1OC1Cl + hydrogen chloride, Cl | chlorination of a saturated carbon | -125.4 |
| C=COCC1CO1 + 1,3-butadiene, C=CC=C ⇌ C1=CCC(OCC2CO2)CC1 | Diels-Alder reaction with 1,3-butadiene | -157.9 |
| CCCOCC(C)=O + hydroxylamine, NO ⇌ CCCOCC(C)=NO + water, O | oxime formation | -46.2 |
| CCCOCC(C)=O + methane, C ⇌ ethane, CC + CCCOCC=O | exchange of groups with methane | 44.2 |
| CCCOCC(C)=O + chlorine, ClCl ⇌ CCCOCC(=O)CCl + hydrogen chloride, Cl | chlorination of a saturated carbon | -103.1 |
| CCCOCC(C)=O + hydrogen cyanide, C#N ⇌ CCCOCC(C)(O)C#N | addition of hydrogen cyanide to the carbonyl group | -56.3 |
| CCCOCC(C)=O + water, O ⇌ CCCOCC(C)(O)O | hydration of the carbonyl group | -31.6 |
| CCCOCC(C)=O + methylamine, CN ⇌ CCCOCC(C)=NC + water, O | imine formation with methylamine | -2.9 |
| CCCOCC(C)=O + hydrogen, [H][H] ⇌ CCCOCC(C)O | hydrogenation of the C=O bond | -71.2 |
| CCCOCC(C)=O + chlorine, ClCl ⇌ CCCOC(Cl)C(C)=O + hydrogen chloride, Cl | chlorination of a saturated carbon | -135.6 |
| NCCOC(=O)C(O)O + methane, C ⇌ ethylamine, CCN + COC(=O)C(O)O | exchange of groups with methane | 25.9 |
| NCCOC(=O)C(O)O + water, O ⇌ ethanolamine, NCCO + O=C(O)C(O)O | hydrolysis of the C(=O)-O bond | 18.9 |
| NCCOC(=O)C(O)O + methane, C ⇌ CCOC(=O)C(O)O + methylamine, CN | exchange of groups with methane | 23.0 |
| NCCOC(=O)C(O)O + chlorine, ClCl ⇌ NCC(Cl)OC(=O)C(O)O + hydrogen chloride, Cl | chlorination of a saturated carbon | -125.0 |
| NCCOC(=O)C(O)O ⇌ NCCOC(=O)C(=O)O + hydrogen, [H][H] | loss of hydrogen from the alcohol | 34.5 |
| NCCOC(=O)C(O)O + chlorine, ClCl ⇌ NC(Cl)COC(=O)C(O)O + hydrogen chloride, Cl | chlorination of a saturated carbon | -142.6 |
| C#CCC#[N+][O-] + methane, C ⇌ propyne, C#CC + CC#[N+][O-] | exchange of groups with methane | -14.6 |
| C#CCC#[N+][O-] + chlorine, ClCl ⇌ C#CC(Cl)C#[N+][O-] + hydrogen chloride, Cl | chlorination of a saturated carbon | -89.5 |
| C#CCC#[N+][O-] + methane, C ⇌ ethylacetylene, C#CCC + C#[N+][O-] | exchange of groups with methane | 7.7 |
| C#CCC#[N+][O-] + hydrogen, [H][H] ⇌ C=CCC#[N+][O-] | hydrogenation of the C#C bond to C=C | -185.7 |
| CC(=CO)C1CC1 + 1,3-butadiene, C=CC=C ⇌ CC1(C2CC2)CC=CCC1O | Diels-Alder reaction with 1,3-butadiene | -154.8 |
| CC(=CO)C1CC1 + hydrogen, [H][H] ⇌ CC(CO)C1CC1 | hydrogenation of the C=C bond | -100.4 |
| CC(=CO)C1CC1 + hydrogen chloride, Cl ⇌ CC(C(O)Cl)C1CC1 | addition of hydrogen chloride to the C=C bond | -54.2 |
| CC(=CO)C1CC1 + water, O ⇌ CC(O)(CO)C1CC1 | addition of water to the C=C bond | -38.7 |
| CC(=CO)C1CC1 + methane, C ⇌ methylcyclopropane, CC1CC1 + CC=CO | exchange of groups with methane | 26.5 |
| CC(=CO)C1CC1 + hydrogen bromide, Br ⇌ CC(Br)(CO)C1CC1 | addition of hydrogen bromide to the C=C bond | -61.8 |
| CC(=CO)C1CC1 + hydrogen, [H][H] ⇌ CCCC(C)=CO | opening of the three-membered ring with hydrogen | -146.0 |